Calculated positions (Å) and forces (kJ/mol/Å, ±0.9), a distorted molecule. Atoms in the order of the SMILES, hydrogens last

COc1ccc(CC(=O)/N=C\C2CCC2)cc1:

Energy above the relaxed shape: 1109.2 kJ/mol

Positions:
C1 0.763 0.094 4.244
O2 0.576 1.241 3.260
C3 1.128 0.976 2.127
C4 0.863 1.927 1.158
C5 1.374 1.647 -0.294
C6 1.812 0.505 -0.732
C7 2.211 0.252 -2.005
C8 1.031 0.026 -3.088
O9 0.499 0.765 -3.591
N10 0.433 -1.332 -2.718
C11 -0.753 -1.407 -2.217
C12 -1.525 -0.715 -1.478
C13 -1.756 -0.682 0.036
C14 -3.372 -0.209 -0.224
C15 -2.936 -0.450 -1.665
C16 1.986 -0.403 0.219
C17 1.703 -0.227 1.718
H18 0.327 -0.854 4.014
H19 0.394 0.531 5.257
H20 1.838 -0.185 4.361
H21 0.623 2.840 1.337
H22 1.322 2.619 -0.801
H23 2.735 1.195 -2.569
H24 3.051 -0.781 -2.261
H25 -0.990 -2.459 -2.010
H26 -1.086 0.610 -1.411
H27 -1.828 -1.905 0.326
H28 -1.082 -0.120 0.915
H29 -3.361 0.915 0.023
H30 -3.988 -0.739 0.215
H31 -3.274 -1.445 -1.805
H32 -3.350 0.260 -2.368
H33 2.518 -1.420 0.032
H34 1.857 -0.981 2.279

Forces:
C1 76.7 263.5 187.5
O2 -30.2 -238.4 490.0
C3 -32.0 -60.8 -339.5
C4 424.4 -607.4 -585.7
C5 -376.0 692.9 551.5
C6 23.3 -142.5 168.9
C7 503.1 -131.0 -977.4
C8 832.0 -1525.8 1482.5
O9 -970.8 1479.8 -1156.9
N10 11.1 73.3 -192.7
C11 690.1 -710.3 -331.2
C12 -239.5 1433.4 592.2
C13 -88.3 -372.9 371.5
C14 1005.3 694.4 -293.6
C15 -341.8 -108.5 -43.6
C16 124.7 -472.2 650.8
C17 -54.5 471.7 -765.0
H18 -112.9 -10.7 -69.2
H19 50.6 -92.0 -190.9
H20 -51.7 83.0 -16.7
H21 -180.4 532.4 125.1
H22 4.3 -81.2 -65.9
H23 -77.9 -192.9 163.9
H24 -247.7 308.2 128.3
H25 -24.5 -65.8 -60.8
H26 -54.9 -289.3 -83.5
H27 20.6 284.6 -11.9
H28 -145.7 -142.9 -277.4
H29 -51.8 -169.4 -22.3
H30 -585.8 -465.7 374.4
H31 -130.6 -104.9 -110.4
H32 34.4 -23.6 -58.6
H33 -114.6 181.5 -3.5
H34 111.2 -490.3 370.1